# Calculated conformers (gas phase, atoms numbered as in the SMILES, hydrogens last, ±0.1 kcal/mol)

## F[C@H]1CC[C@H](Br)[C@@H]2[C@H](Br)[C@H](F)CC[C@@H]21

conformer: shape | energy above the lowest (kcal/mol)
- 1: F1 on C2 equatorial; Br6 on C5 equatorial; C8 on C7 axial; C13 on C14 equatorial; C5 on C7 equatorial; Br9 on C8 axial; F11 on C10 equatorial; C2 on C14 axial | 0.00
- 2: F1 on C2 axial; Br6 on C5 axial; C8 on C7 equatorial; C13 on C14 axial; C5 on C7 axial; Br9 on C8 equatorial; F11 on C10 axial; C2 on C14 equatorial | 3.42
- 3: differs in other angles | 5.89
- 4: differs in other angles | 7.55

## F[C@H]1CC[C@H]2[C@H]([C@H]1Br)[C@@H](Br)CC[C@H]2F

conformer: shape; energy above the lowest (kcal/mol)
- 1: differs in other angles; 0.00
- 2: differs in other angles; 1.03

## F[C@H]1CC[C@H]2[C@H]([C@@H]1Br)[C@@H](Br)CC[C@@H]2F

conformer: shape | energy above the lowest (kcal/mol)
- 1: differs in other angles | 0.00
- 2: F1 on C2 equatorial; C13 on C5 equatorial; C9 on C6 equatorial; Br8 on C7 equatorial; C4 on C5 equatorial; C7 on C6 equatorial; Br10 on C9 equatorial; F14 on C13 equatorial | 0.99
- 3: differs in other angles | 2.67

## O=S(=O)(Nc1c[nH]nn1)[C@H]1CCC[C@H]2CCCCS[C@@H]2C1

- 1: O1-S2-N4-C5 176°; S2-N4-C5-C6 57°; O1-S2-C10-C11 -57° | 0.00
- 2: O1-S2-N4-C5 166°; S2-N4-C5-C6 -36°; O1-S2-C10-C11 31° | 0.26
- 3: O1-S2-N4-C5 45°; S2-N4-C5-C6 -51°; O1-S2-C10-C11 -179° | 0.55
- 4: O1-S2-N4-C5 -168°; S2-N4-C5-C6 43°; O1-S2-C10-C11 59° | 1.30
- 5: O1-S2-N4-C5 -165°; S2-N4-C5-C6 46°; O1-S2-C10-C11 62° | 1.92

## O=S(=O)(Nc1c[nH]nn1)[C@H]1CCC[C@@H]2CCCCS[C@@H]2C1

- 1: O1-S2-N4-C5 57°; S2-N4-C5-C6 -49°; O1-S2-C10-C11 65° | 0.00
- 2: O1-S2-N4-C5 -174°; S2-N4-C5-C6 46°; O1-S2-C10-C11 167° | 0.12
- 3: O1-S2-N4-C5 -175°; S2-N4-C5-C6 -52°; O1-S2-C10-C11 -70° | 0.74
- 4: O1-S2-N4-C5 178°; S2-N4-C5-C6 53°; O1-S2-C10-C11 -42° | 1.05
- 5: O1-S2-N4-C5 -53°; S2-N4-C5-C6 49°; O1-S2-C10-C11 175° | 1.08

## CO/C(CC(C)C)=N/CC(C)=O

- 1: C1-O2-C3-C4 178°; O2-C3-C4-C5 -104°; C3-C4-C5-C6 56°; C3-N8-C9-C10 -112°; N8-C9-C10-C11 -43° | 0.00
- 2: C1-O2-C3-C4 -179°; O2-C3-C4-C5 -58°; C3-C4-C5-C6 -58°; C3-N8-C9-C10 74°; N8-C9-C10-C11 161° | 0.08
- 3: C1-O2-C3-C4 179°; O2-C3-C4-C5 -56°; C3-C4-C5-C6 -58°; C3-N8-C9-C10 -85°; N8-C9-C10-C11 -53° | 0.16
- 4: C1-O2-C3-C4 178°; O2-C3-C4-C5 -69°; C3-C4-C5-C6 176°; C3-N8-C9-C10 -179°; N8-C9-C10-C11 -24° | 0.33
- 5: C1-O2-C3-C4 -179°; O2-C3-C4-C5 -39°; C3-C4-C5-C6 177°; C3-N8-C9-C10 -81°; N8-C9-C10-C11 -160° | 0.64